**Calculated bonds broken and formed (gas phase, 298.15 K, bond dissociation enthalpies in kcal/mol, from a machine-learned potential, ±0.6 kcal/mol)**

C=CC(=C)OC(F)(F)F + [H][H] (hydrogen) -> OC(F)(F)F + C=CC=C (1,3-butadiene); broken O-C in C=CC(=C)OC(F)(F)F 100.2, H-H in [H][H] (hydrogen) 104.1; formed O-H in OC(F)(F)F 119.5, C-H in C=CC=C (1,3-butadiene) 101.4; ΔH 204.3 - 220.9 = -16.6 kcal/mol

CCc1ccc(OC(C)=O)cc1Cl + [H][H] (hydrogen) -> CC(=O)Oc1cccc(Cl)c1 + CC (ethane); broken C-C in CCc1ccc(OC(C)=O)cc1Cl 105.2, H-H in [H][H] (hydrogen) 104.1; formed C-H in CC(=O)Oc1cccc(Cl)c1 115.1, C-H in CC (ethane) 101.0; ΔH 209.3 - 216.1 = -6.8 kcal/mol

Nc1cccc2ccc(C=O)cc12 + N (ammonia) -> NC=O (formamide) + Nc1cccc2ccccc12 (1-aminonaphthalene); broken C-C in Nc1cccc2ccc(C=O)cc12 100.2, N-H in N (ammonia) 107.2; formed C-N in NC=O (formamide) 99.4, C-H in Nc1cccc2ccccc12 (1-aminonaphthalene) 112.8; ΔH 207.4 - 212.2 = -4.8 kcal/mol